Geometry and vibrations, calculated (isolated molecules, Å, at the energy minimum):

**NC[C@@H]1CC[C@@H](c2ccc(C(F)(F)F)cc2)C1=O, C13H14F3NO**

Harmonic vibrations (cm^-1): 6, 29, 32, 56, 90, 120, 128, 179, 201, 225, 247, 267, 289, 306, 369, 400, 414, 422, 436, 497, 518, 539, 582, 586, 604, 645, 653, 715, 730, 769, 785, 841, 853, 857, 874, 891, 926, 956, 968, 976, 991, 1007, 1021, 1038, 1090, 1096, 1112, 1132, 1162, 1167, 1175, 1188, 1205, 1211, 1214, 1228, 1279, 1304, 1308, 1321, 1335, 1345, 1354, 1360, 1372, 1381, 1418, 1444, 1501, 1504, 1512, 1561, 1626, 1661, 1669, 1793, 2995, 3014, 3027, 3042, 3059, 3084, 3109, 3118, 3198, 3200, 3214, 3215, 3510, 3596
Zero-point energy: 667 kJ/mol
Entropy at 298.15 K (vibrations below 60 cm^-1 counted as 60): 537.7 J/(mol K)
Rotational constants (GHz): 1.268, 0.163, 0.153

32
NC[C@@H]1CC[C@@H](c2ccc(C(F)(F)F)cc2)C1=O
H -1.4093 -3.1521 -0.3813
H -0.5728 1.3698 1.7545
H -1.6611 -0.9622 -2.4653
O -2.0776 0.6728 -0.1895
H 0.9662 3.2196 2.2924
C -1.4555 -0.3224 -0.4700
C -3.3929 -1.6409 -1.3900
H -3.6301 -2.5084 -2.0062
C -0.1369 -0.7722 0.1750
C 0.8223 0.3427 0.4868
C 0.3285 -1.9069 -0.7367
H -4.6635 -2.3976 0.0262
F 4.4741 3.7086 0.5498
C 3.5104 3.5431 1.4620
H -3.8590 -1.0752 0.5099
H -3.9334 -0.7847 -1.8017
H -0.8471 -3.2059 -2.0574
H 0.8466 -1.4965 -1.6066
F 4.1225 3.3034 2.6325
H -0.4670 -1.2195 1.1221
H 3.9754 1.4298 -0.1673
C 2.1086 0.3751 -0.0471
F 2.8799 4.7161 1.5934
C 2.5669 2.4393 1.0936
H 1.0057 -2.5969 -0.2374
C -0.9793 -2.5609 -1.1910
C -1.8975 -1.3752 -1.4779
N -3.7635 -1.9403 -0.0063
C 0.4243 1.3777 1.3395
H 2.4475 -0.4164 -0.6994
C 2.9809 1.4162 0.2536
C 1.2867 2.4200 1.6400

**NC[C@@H]1CC[C@@H](c2ccc(F)cc2)C1=O, C12H14FNO**

Harmonic vibrations (cm^-1): 26, 33, 80, 101, 139, 164, 223, 240, 266, 288, 324, 340, 398, 423, 427, 503, 517, 540, 560, 587, 645, 698, 717, 760, 809, 828, 843, 861, 874, 889, 927, 953, 960, 969, 980, 1007, 1020, 1036, 1091, 1114, 1121, 1159, 1165, 1182, 1193, 1211, 1225, 1266, 1280, 1301, 1305, 1320, 1324, 1332, 1354, 1367, 1381, 1420, 1442, 1502, 1504, 1513, 1554, 1641, 1659, 1660, 1789, 2991, 3010, 3024, 3039, 3059, 3084, 3108, 3117, 3198, 3208, 3216, 3221, 3512, 3599
Zero-point energy: 632 kJ/mol
Entropy at 298.15 K (vibrations below 60 cm^-1 counted as 60): 478.9 J/(mol K)
Rotational constants (GHz): 1.679, 0.287, 0.257

29
NC[C@@H]1CC[C@@H](c2ccc(F)cc2)C1=O
H 2.9815 0.4114 2.4762
H -2.1290 -0.3572 1.4837
C -3.3175 -1.7404 0.3684
C 2.0785 0.4477 0.5342
C 0.7480 0.5858 -1.4594
C 1.9634 1.2195 -0.7776
C 0.6311 0.1499 0.9001
C -3.4769 -2.3607 -0.8577
H 3.8030 1.4424 1.3068
H 2.8662 1.1538 -1.3817
C -1.5843 -1.2125 -1.7390
H -0.6912 1.3991 -0.1058
C -2.6321 -2.1116 -1.9198
H 0.3563 1.1823 -2.2811
C 2.8229 1.1320 1.6694
F -4.4901 -3.2295 -1.0206
H -4.0017 -1.9609 1.1741
C -2.2712 -0.8418 0.5295
H 2.6923 2.9279 2.6421
H 2.5405 -0.5269 0.3367
H -0.9266 -1.0120 -2.5722
H 1.7720 2.2701 -0.5547
C -0.2595 0.4124 -0.3214
H 1.3313 2.0483 2.7094
H 1.0275 -0.3927 -1.8573
N 2.0913 2.3235 2.1007
O 0.2519 -0.1787 1.9987
C -1.3848 -0.5709 -0.5178
H -2.7931 -2.6101 -2.8639

**NC[C@@H]1CC[C@H](c2ccncc2)C1=O, C11H14N2O**

Harmonic vibrations (cm^-1): 24, 42, 94, 103, 130, 213, 239, 254, 273, 293, 361, 387, 444, 474, 524, 552, 609, 642, 667, 679, 751, 778, 800, 840, 867, 879, 881, 926, 950, 975, 983, 989, 1002, 1010, 1055, 1077, 1095, 1113, 1122, 1146, 1159, 1190, 1214, 1219, 1245, 1252, 1271, 1293, 1321, 1331, 1348, 1356, 1373, 1379, 1419, 1444, 1502, 1505, 1513, 1531, 1607, 1643, 1664, 1792, 3011, 3023, 3051, 3065, 3075, 3083, 3110, 3120, 3170, 3174, 3202, 3207, 3508, 3595
Zero-point energy: 623 kJ/mol
Entropy at 298.15 K (vibrations below 60 cm^-1 counted as 60): 459.1 J/(mol K)
Rotational constants (GHz): 1.192, 0.490, 0.479

28
NC[C@@H]1CC[C@H](c2ccncc2)C1=O
H 0.4674 -1.8852 1.5860
C -2.9432 1.0129 0.8652
C 1.7444 1.1364 0.1616
H -2.0065 -1.3401 -1.9455
C -2.2431 -0.6461 -1.1514
H 1.1417 1.2090 1.0671
H 1.6096 1.7209 -1.9110
H 3.1329 -0.7227 1.7344
C -1.3061 0.2997 -0.7366
H -1.0040 1.8948 0.6913
H 0.3565 2.4601 -0.9288
H -0.0908 0.1929 -2.4675
N 1.1311 -1.2326 1.9841
H 2.6794 -2.1709 0.8356
H 2.6352 1.7479 0.2925
C 0.0529 0.3360 -1.3961
C 0.9310 1.5476 -1.0744
C 2.3333 -1.1835 1.1538
C 2.0745 -0.3339 -0.0815
C -3.4814 -0.6950 -0.5278
N -3.8472 0.1166 0.4698
H 1.3542 -1.5747 2.9078
C 0.8794 -0.8511 -0.8715
H 2.9341 -0.4128 -0.7572
O 0.6036 -2.0135 -1.0368
H -3.2433 1.6652 1.6756
H -4.2196 -1.4206 -0.8440
C -1.6762 1.1427 0.3052

**Nc1ccc([C@@H]2CC[C@H](C(=O)O)C2=O)cc1, C12H13NO3**

Harmonic vibrations (cm^-1): 25, 28, 61, 89, 107, 167, 196, 232, 277, 283, 314, 359, 380, 414, 428, 440, 514, 529, 557, 614, 625, 627, 641, 658, 716, 740, 748, 791, 827, 829, 841, 862, 902, 917, 947, 964, 968, 990, 1033, 1075, 1077, 1093, 1136, 1147, 1154, 1196, 1202, 1215, 1220, 1262, 1284, 1303, 1310, 1319, 1341, 1347, 1358, 1379, 1421, 1474, 1493, 1508, 1563, 1634, 1659, 1678, 1775, 1839, 3004, 3051, 3059, 3070, 3124, 3142, 3164, 3167, 3182, 3185, 3568, 3588, 3671
Zero-point energy: 617 kJ/mol
Entropy at 298.15 K (vibrations below 60 cm^-1 counted as 60): 492.7 J/(mol K)
Rotational constants (GHz): 1.243, 0.274, 0.257

29
Nc1ccc([C@@H]2CC[C@H](C(=O)O)C2=O)cc1
C -0.0680 -1.3414 0.5505
O 0.6694 0.0644 -2.2804
N 1.7218 -3.5533 2.9030
C 0.2943 -2.4685 1.2698
H 1.0034 1.8477 0.0219
C 0.2343 1.0734 -0.0927
H -0.5038 2.4618 -2.8951
H -2.4958 2.8679 -0.9791
C 0.0931 0.8783 -1.5936
H -0.7045 -0.0006 -3.5749
H -1.8723 0.9106 0.3502
C -1.1198 1.6986 0.2760
H 2.3197 0.7836 1.6305
C 2.1148 -1.2503 2.2519
H -1.0846 2.2160 1.2316
C -2.0826 1.0731 -2.8391
H -0.2765 -3.3820 1.1652
H 2.9663 -1.2058 2.9184
O -3.2466 1.3063 -2.6783
H 1.4254 -4.4309 2.5101
C 1.7433 -0.1268 1.5249
C -1.4404 2.6227 -0.9037
C -0.9668 1.8405 -2.1252
C 0.6482 -0.1495 0.6669
H 2.6848 -3.5886 3.1923
H -0.8718 3.5486 -0.8164
H -0.9195 -1.3994 -0.1164
O -1.6596 0.1410 -3.7005
C 1.3937 -2.4375 2.1320